**Computed bonds broken and formed (gas phase, 298.15 K, bond dissociation enthalpies in kJ/mol, ±2 kJ/mol)**

O=C(O)C1CC1B(O)O + methane, C → methanol, CO + O=CC1CC1B(O)O; broken O-C in O=C(O)C1CC1B(O)O 465, C-H in methane, C 438; formed O-C in methanol, CO 384, C-H in O=CC1CC1B(O)O 375; ΔH 903 - 759 = 144 kJ/mol